# Geometry and vibrations (computed, gas phase, Å, at the energy minimum)

## N#C[C@@H]1CC[C@@H]2C[C@@H](CCO)CCC[C@H]21, C13H21NO

36
N#C[C@@H]1CC[C@@H]2C[C@@H](CCO)CCC[C@H]21
N 4.593 -0.114 -1.701
C 3.748 0.455 -1.152
C 2.664 1.143 -0.459
C 2.788 1.139 1.066
C 1.398 1.605 1.509
C 0.417 1.092 0.424
C -0.618 0.118 0.976
C -1.385 -0.704 -0.068
C -2.694 -1.229 0.527
C -2.525 -2.023 1.804
O -1.643 -3.107 1.531
C -1.665 0.045 -1.379
C -0.534 -0.049 -2.405
C 0.732 0.742 -2.089
C 1.291 0.495 -0.696
H 2.636 2.176 -0.819
H 3.597 1.768 1.431
H 2.979 0.117 1.398
H 1.374 2.693 1.560
H 1.139 1.230 2.499
H -0.110 1.950 -0.001
H -1.331 0.689 1.581
H -0.118 -0.573 1.661
H -0.780 -1.579 -0.319
H -3.191 -1.863 -0.210
H -3.362 -0.386 0.732
H -3.498 -2.395 2.135
H -2.117 -1.393 2.599
H -1.565 -3.642 2.321
H -1.918 1.090 -1.176
H -2.555 -0.396 -1.835
H -0.906 0.279 -3.378
H -0.271 -1.104 -2.517
H 1.492 0.497 -2.836
H 0.529 1.814 -2.184
H 1.409 -0.582 -0.530

Frequencies (harmonic, cm-1): 35, 53, 90, 100, 127, 146, 156, 190, 238, 261, 272, 305, 329, 338, 354, 392, 452, 462, 489, 508, 538, 547, 569, 633, 781, 802, 834, 846, 864, 876, 913, 936, 953, 959, 999, 1014, 1030, 1039, 1055, 1074, 1094, 1096, 1100, 1115, 1131, 1149, 1152, 1168, 1191, 1230, 1231, 1240, 1258, 1265, 1276, 1295, 1307, 1319, 1326, 1333, 1334, 1342, 1346, 1368, 1382, 1386, 1393, 1396, 1402, 1408, 1414, 1456, 1478, 1489, 1491, 1496, 1498, 1502, 1512, 1533, 2288, 3000, 3005, 3010, 3011, 3016, 3021, 3021, 3029, 3037, 3038, 3047, 3053, 3057, 3057, 3058, 3062, 3072, 3078, 3099, 3120, 3859
Zero-point energy: 8.834 eV
Entropy at 298.15 K (vibrations below 60 cm^-1 counted as 60): 502.6 J/(mol K)
Rotational constants (GHz): 0.929, 0.345, 0.313

## O=C(O)[C@@H](O)NCc1ccccc1, C9H11NO3

24
O=C(O)[C@@H](O)NCc1ccccc1
O -3.303 0.287 -2.542
C -2.670 -0.195 -1.642
O -2.768 -1.471 -1.275
C -1.652 0.616 -0.843
O -1.910 1.986 -1.001
N -1.671 0.183 0.529
C -0.556 0.723 1.323
C 0.755 0.130 0.883
C 1.743 0.927 0.313
C 2.950 0.370 -0.103
C 3.173 -0.993 0.045
C 2.188 -1.798 0.612
C 0.987 -1.239 1.027
H -2.251 -1.549 -0.455
H -0.661 0.370 -1.242
H -2.506 2.060 -1.758
H -2.546 0.486 0.946
H -0.510 1.813 1.257
H -0.751 0.457 2.362
H 1.564 1.988 0.191
H 3.709 0.999 -0.546
H 4.108 -1.427 -0.280
H 2.359 -2.859 0.731
H 0.221 -1.864 1.467

Frequencies (harmonic, cm-1): 30, 38, 48, 84, 154, 192, 249, 314, 347, 398, 411, 428, 479, 497, 526, 593, 625, 628, 710, 730, 746, 767, 811, 854, 863, 932, 953, 991, 1002, 1009, 1020, 1047, 1065, 1107, 1124, 1156, 1174, 1198, 1229, 1242, 1260, 1289, 1333, 1344, 1363, 1386, 1399, 1461, 1489, 1513, 1519, 1537, 1635, 1656, 1842, 3018, 3032, 3090, 3174, 3176, 3188, 3198, 3209, 3497, 3627, 3735
Zero-point energy: 5.315 eV
Entropy at 298.15 K (vibrations below 60 cm^-1 counted as 60): 452.4 J/(mol K)
Rotational constants (GHz): 1.505, 0.441, 0.413

## CCCNC(=O)CO[N+](=O)[O-], C5H10N2O4

21
CCCNC(=O)CO[N+](=O)[O-]
C 0.497 0.254 -2.216
C -1.000 0.241 -1.947
C -1.373 0.967 -0.662
N -0.808 0.333 0.516
C 0.236 0.856 1.191
O 0.768 1.922 0.946
C 0.728 0.038 2.374
O 0.286 -1.326 2.370
N 0.987 -2.127 1.431
O 0.555 -3.241 1.371
O 1.892 -1.611 0.830
H 1.049 -0.227 -1.409
H 0.865 1.276 -2.303
H 0.732 -0.273 -3.139
H -1.534 0.720 -2.770
H -1.365 -0.788 -1.896
H -0.990 1.986 -0.675
H -2.456 1.011 -0.546
H -1.178 -0.548 0.826
H 0.299 0.435 3.291
H 1.810 0.102 2.417

Frequencies (harmonic, cm-1): 31, 52, 67, 77, 91, 125, 216, 247, 303, 335, 370, 416, 464, 516, 598, 613, 667, 695, 773, 794, 845, 857, 897, 951, 997, 1026, 1072, 1112, 1137, 1180, 1263, 1284, 1306, 1311, 1320, 1375, 1386, 1405, 1428, 1461, 1490, 1494, 1508, 1514, 1578, 1717, 1762, 3030, 3044, 3059, 3075, 3103, 3121, 3124, 3126, 3173, 3632
Zero-point energy: 4.563 eV
Entropy at 298.15 K (vibrations below 60 cm^-1 counted as 60): 453.6 J/(mol K)
Rotational constants (GHz): 1.499, 0.789, 0.648

## C=C(C)CC(=O)C(=O)CC(N)=O, C8H11NO3

23
C=C(C)CC(=O)C(=O)CC(N)=O
C -1.793 -2.029 1.041
C -1.796 -0.731 0.738
C -2.438 -0.180 -0.499
C -1.110 0.276 1.635
C 0.114 0.820 0.952
O 0.201 1.923 0.459
C 1.351 -0.089 0.907
O 1.504 -0.962 1.725
C 2.378 0.266 -0.144
C 1.710 0.351 -1.501
N 2.300 1.170 -2.404
O 0.733 -0.327 -1.758
H -1.300 -2.398 1.929
H -2.276 -2.750 0.396
H -2.926 -0.968 -1.066
H -3.179 0.580 -0.243
H -1.692 0.290 -1.142
H -1.768 1.119 1.845
H -0.806 -0.206 2.563
H 3.131 -0.519 -0.160
H 2.854 1.210 0.127
H 1.833 1.301 -3.284
H 2.973 1.853 -2.114

Frequencies (harmonic, cm-1): 32, 43, 52, 72, 83, 129, 136, 178, 232, 302, 322, 340, 389, 408, 417, 484, 502, 537, 555, 609, 641, 691, 743, 768, 846, 898, 923, 936, 957, 996, 1032, 1074, 1088, 1104, 1177, 1217, 1270, 1288, 1312, 1338, 1412, 1421, 1445, 1450, 1465, 1491, 1498, 1634, 1705, 1759, 1762, 1779, 3032, 3063, 3067, 3098, 3129, 3131, 3132, 3147, 3238, 3605, 3743
Zero-point energy: 4.980 eV
Entropy at 298.15 K (vibrations below 60 cm^-1 counted as 60): 483.4 J/(mol K)
Rotational constants (GHz): 1.359, 0.698, 0.619

## CC(=O)O[C@@H](O)[C@@H](O)CN(C)C, C7H15NO4

27
CC(=O)O[C@@H](O)[C@@H](O)CN(C)C
C 1.445 3.013 -2.550
C 1.502 2.716 -1.083
O 1.888 3.481 -0.231
O 1.061 1.477 -0.813
C 1.105 1.123 0.589
O 0.224 1.892 1.322
C 0.727 -0.343 0.653
O 1.128 -0.827 1.913
C -0.767 -0.567 0.458
N -1.104 -1.942 0.809
C -0.693 -2.876 -0.227
C -2.528 -2.075 1.068
H 0.412 2.954 -2.888
H 1.842 4.004 -2.734
H 2.016 2.267 -3.098
H 2.132 1.259 0.929
H 0.626 2.763 1.405
H 1.293 -0.840 -0.142
H 0.500 -1.536 2.112
H -1.299 0.096 1.137
H -1.060 -0.317 -0.571
H 0.381 -2.817 -0.386
H -1.199 -2.675 -1.183
H -0.933 -3.891 0.085
H -3.134 -1.837 0.182
H -2.748 -3.098 1.367
H -2.817 -1.406 1.875

Frequencies (harmonic, cm-1): 39, 49, 54, 81, 99, 129, 162, 174, 227, 250, 263, 297, 327, 379, 404, 415, 442, 521, 542, 560, 576, 609, 682, 710, 878, 895, 934, 982, 989, 1044, 1066, 1070, 1075, 1084, 1125, 1146, 1175, 1194, 1208, 1281, 1295, 1308, 1310, 1332, 1364, 1380, 1400, 1419, 1445, 1466, 1471, 1480, 1487, 1494, 1496, 1505, 1510, 1511, 1520, 1784, 2956, 2959, 2974, 3010, 3067, 3082, 3084, 3088, 3113, 3131, 3133, 3142, 3183, 3695, 3797
Zero-point energy: 6.294 eV
Entropy at 298.15 K (vibrations below 60 cm^-1 counted as 60): 493.0 J/(mol K)
Rotational constants (GHz): 1.801, 0.439, 0.407